Deprotonation enthalpies (calculated, isolated molecules, 298.15 K, ±2 kJ/mol)

**CSc1cccc(CS(C)(=O)=O)c1**

{"ion_formed": "CSc1cccc([CH-]S(C)(=O)=O)c1", "atom": "C", "deprotonation_enthalpy_kj_per_mol": 1468}
{"ion_formed": "[CH2-]S(=O)(=O)Cc1cccc(SC)c1", "atom": "C", "deprotonation_enthalpy_kj_per_mol": 1516}

**CSc1cccc(CS)c1**

{"ion_formed": "CSc1cccc(C[S-])c1", "atom": "S", "deprotonation_enthalpy_kj_per_mol": 1455}

**CSc1cccc(Cc2ccc(N)cc2)c1**

{"ion_formed": "CSc1cccc(Cc2ccc([NH-])cc2)c1", "atom": "N", "deprotonation_enthalpy_kj_per_mol": 1514}